**Geometry (calculated, isolated molecules, Å, at the energy minimum)**

32
C10H19BO2
C 0.754 -2.034 -0.343
H -2.121 2.018 1.293
B -1.899 0.099 1.536
H -0.223 -1.867 1.543
C 0.262 -1.190 0.840
C 1.186 1.110 -0.705
C 1.606 2.120 -1.795
H 1.934 -2.011 -2.144
H 0.728 2.537 -2.290
O -2.347 -0.991 2.210
C -0.744 -0.078 0.467
H 2.696 -1.208 -0.782
C 2.179 0.926 -2.593
H -0.124 -2.359 -0.909
H 1.114 -0.756 1.372
H 0.288 -0.088 -2.273
H 0.117 1.853 0.995
H -0.807 1.854 -0.501
C -3.428 -0.855 3.125
H -3.574 -1.822 3.596
H 3.225 0.750 -2.340
H 1.222 -2.942 0.044
H -3.204 -0.108 3.884
H 2.280 2.929 -1.520
C 1.738 -1.352 -1.294
O -2.510 1.299 1.791
C -0.094 1.269 0.092
H -1.269 -0.436 -0.430
H 2.031 0.961 -0.027
C 1.256 -0.001 -1.770
H 2.069 0.931 -3.676
H -4.339 -0.562 2.605

Structure: COB(O)[C@@H]1CCC[C@@H]2CC[C@H]2C1

32
C10H19BO2
O 2.835 1.259 0.608
H 3.802 -0.811 1.921
H 1.897 0.429 -1.922
C -1.908 -2.100 -0.567
H -0.350 1.657 -2.023
H 2.804 2.019 0.026
H -2.447 1.500 -0.364
C 1.142 0.345 -1.128
H 2.446 -0.174 2.860
H -1.242 -2.817 -0.085
C -1.690 1.265 0.392
H -3.538 -0.781 0.066
H 0.257 1.974 0.958
C 0.340 1.671 -1.175
H -0.672 -0.505 1.093
H 2.585 -1.924 2.585
H -2.513 -2.613 -1.312
C -1.450 -0.226 0.376
H 0.353 -1.125 -2.518
H 0.797 -1.780 -0.955
C 2.746 -0.942 2.149
B 2.000 0.248 0.200
C -2.628 -1.219 0.480
H 1.043 2.481 -1.392
H -2.850 -1.652 1.453
H -2.099 1.581 1.356
O 1.956 -0.870 0.967
H -0.681 3.120 0.035
C -0.420 2.062 0.102
C -1.123 -0.842 -0.998
H -1.717 -0.303 -1.743
C 0.323 -0.927 -1.444

Structure: COB(O)[C@@H]1CCC[C@H]2CC[C@@H]2C1

31
C14H15NS
N 1.267 1.517 1.026
C -0.708 2.750 1.659
H 1.179 0.208 -3.672
H 1.365 1.353 -1.483
C -2.279 -1.978 -0.114
H 2.195 -2.388 0.402
H -0.470 -0.432 0.518
C 1.943 0.241 0.943
H -2.538 3.739 2.148
C -2.309 0.569 0.997
C -2.898 1.747 1.458
C 1.522 0.286 -1.558
S -3.393 -0.754 0.584
C -0.115 1.571 1.198
H -0.088 3.601 1.907
H 3.000 0.426 1.140
H 1.500 -2.242 -3.821
C 1.879 -2.467 -1.719
H 2.015 -3.538 -1.774
C 1.412 -0.363 -2.784
C 1.590 -1.739 -2.869
C 1.984 -1.817 -0.494
C -0.924 0.476 0.879
C -2.087 2.824 1.789
H -3.973 1.818 1.547
C 1.811 -0.437 -0.404
H -1.585 -2.360 0.632
H 1.759 2.207 1.565
H -2.915 -2.791 -0.455
H 1.589 -0.452 1.717
H -1.730 -1.574 -0.963

Structure: CSc1cccc(NCc2ccccc2)c1

26
C10H11F3O2
H -1.309 -0.102 1.885
H -0.866 1.235 -1.135
F 2.443 -1.634 -2.749
C -1.544 -2.492 2.870
H 1.823 1.474 0.277
O 0.557 -0.667 -2.052
O 0.846 -2.390 -0.607
C 1.187 -1.351 -3.052
C 0.360 3.097 0.189
H -0.468 -2.988 1.131
C -0.674 2.142 0.823
C -0.240 -0.362 0.129
H 0.931 3.736 0.857
C -0.821 -0.835 1.252
H -1.716 2.452 0.864
H -0.348 1.840 1.818
F 0.561 -2.473 -3.366
H -0.090 3.707 -0.592
C -0.916 -2.204 1.722
H 1.481 1.930 -1.408
H -1.626 -3.508 3.225
H -1.987 -1.714 3.478
F 1.182 -0.559 -4.113
C 0.437 -1.286 -0.808
C -0.269 1.091 -0.232
C 1.066 1.861 -0.406

Structure: C=C/C=C(\C(=O)OC(F)(F)F)C1CCC1

47
C14H24F3N3O3
H -2.163 3.862 0.378
C -1.043 0.265 0.122
C 3.196 0.189 -1.278
H -4.437 1.961 1.126
C 1.657 -1.714 -0.988
C -3.074 -1.043 -0.010
H 3.867 -1.153 -5.074
H -2.020 0.012 3.731
H -3.927 3.352 2.087
H 4.124 0.355 -1.825
O 1.231 -0.056 0.775
C 3.109 -0.695 -4.446
N -1.810 -0.229 2.771
H 2.141 -2.683 -1.116
H -0.224 -1.509 1.058
H 3.761 0.149 0.847
C -2.715 0.443 1.888
H -2.772 2.532 -0.622
F -4.363 -1.072 0.328
H 2.102 -1.891 1.148
O 3.494 -2.534 -2.987
C -3.042 3.270 0.129
C 3.426 -0.521 0.058
C 2.210 -0.745 -2.045
H 1.335 -0.436 3.446
H 2.147 -0.724 -4.961
C -0.400 0.039 2.518
C -3.587 2.603 1.373
F -2.998 -1.061 -1.346
H 3.345 0.353 -4.265
C 2.980 -1.448 -3.148
H -3.732 0.136 2.126
N 0.349 -0.633 3.555
H -0.818 1.332 0.130
H 0.216 -1.635 3.478
H 2.729 1.156 -1.108
H -0.899 -0.098 -0.893
C -0.096 -0.423 1.098
H 4.156 -1.324 -0.059
H -0.156 1.106 2.578
H 0.582 -1.866 -1.072
O -2.587 1.837 2.047
N -2.451 0.101 0.494
H 1.424 -0.146 -2.505
C 2.071 -1.133 0.360
F -2.547 -2.219 0.397
H -3.794 3.936 -0.296

Structure: CCO[C@@H]1N[C@@H](N)[C@H](O[C@@H]2CC[C@@H](C(C)=O)C2)CN1C(F)(F)F

47
C14H24F3N3O3
F -1.243 -3.085 -1.548
H 1.065 0.724 3.011
C -0.592 0.161 1.698
H 2.963 -1.723 -3.248
H 0.192 1.311 -1.992
H 2.281 -1.686 -4.878
H -2.105 -1.009 3.707
N -1.860 1.416 -1.857
F 0.095 -3.842 -3.049
O 1.478 -0.321 -3.559
H 0.134 2.137 6.332
C 0.814 -1.107 -0.842
H 3.964 0.537 -3.615
H -0.399 0.148 4.782
H -0.999 0.229 -3.834
H -0.281 -0.888 1.794
H 0.157 -1.809 -4.056
F 0.657 -3.877 -0.962
C 2.596 -1.061 -4.035
H -2.691 -0.442 1.408
C -0.905 0.764 4.037
H 4.526 -0.601 -4.845
H -1.805 2.092 -1.106
C -1.212 2.102 4.681
H -1.299 -0.822 -0.451
C 0.058 -3.148 -1.911
H -3.065 0.458 3.920
C -0.407 -0.215 -0.632
O -0.171 0.671 0.446
N -0.777 -0.302 -3.001
O -2.292 2.640 4.571
C -2.156 0.056 3.480
H 3.273 0.583 -5.239
C 0.028 0.988 2.815
C -0.653 0.622 -1.880
H -2.656 0.815 -1.676
C 3.654 -0.074 -4.461
H -0.360 3.744 5.753
N 0.702 -1.919 -2.055
H 0.825 2.766 4.846
H 0.982 -1.764 0.008
H -2.410 1.281 1.715
C 0.370 -1.125 -3.234
C -0.083 2.740 5.449
H 0.004 2.032 2.493
C -2.088 0.269 1.971
H 1.689 -0.467 -0.950

Structure: CCO[C@@H]1N[C@@H](N)[C@H](O[C@@H]2CC[C@H](C(C)=O)C2)CN1C(F)(F)F